## Computed conformers (gas phase, atoms numbered as in the SMILES, hydrogens last, ±0.1 kcal/mol)

### CO[C@@H](O)c1ccc(C)cc1OCC[C@@H]1CC[C@H]2CCCC[C@@H]2C1

conformer  shape                                                                                                                                                                                                                relative energy (kcal/mol)
1          C1-O2-C3-O4 64°; O2-C3-O4-H29 71°; O2-C3-C5-C6 108°; C10-C11-O12-C13 -78°; C11-O12-C13-C14 -171°; C14 on C15 equatorial; C19 on C18 equatorial; C22 on C23 equatorial; C17 on C18 equatorial; C24 on C23 equatorial  0.00
2          C1-O2-C3-O4 167°; O2-C3-O4-H29 69°; O2-C3-C5-C6 109°; C10-C11-O12-C13 -4°; C11-O12-C13-C14 -175°; C14 on C15 equatorial; C19 on C18 equatorial; C22 on C23 equatorial; C17 on C18 equatorial; C24 on C23 equatorial  0.80
3          C1-O2-C3-O4 -64°; O2-C3-O4-H29 91°; O2-C3-C5-C6 82°; C10-C11-O12-C13 44°; C11-O12-C13-C14 93°; C14 on C15 equatorial; C19 on C18 equatorial; C22 on C23 equatorial; C17 on C18 equatorial; C24 on C23 equatorial     1.20
4          C1-O2-C3-O4 173°; O2-C3-O4-H29 -43°; O2-C3-C5-C6 125°; C10-C11-O12-C13 0°; C11-O12-C13-C14 -177°; C14 on C15 equatorial; C19 on C18 equatorial; C22 on C23 equatorial; C17 on C18 equatorial; C24 on C23 equatorial  3.51
5          C1-O2-C3-O4 -68°; O2-C3-O4-H29 -57°; O2-C3-C5-C6 93°; C10-C11-O12-C13 -5°; C11-O12-C13-C14 -174°; C14 on C15 equatorial; C19 on C18 equatorial; C22 on C23 equatorial; C17 on C18 equatorial; C24 on C23 equatorial  4.72

### CO[C@@H](O)c1ccc(C)cc1OCC[C@H]1CC[C@@H]2CCCC[C@@H]2C1

conformer  shape                                                                                                                                                                                                     relative energy (kcal/mol)
1          C1-O2-C3-O4 62°; O2-C3-O4-H29 71°; O2-C3-C5-C6 106°; C10-C11-O12-C13 0°; C11-O12-C13-C14 79°; C14 on C15 equatorial; C19 on C18 equatorial; C22 on C23 axial; C17 on C18 axial; C24 on C23 equatorial     0.00
2          C1-O2-C3-O4 64°; O2-C3-O4-H29 -179°; O2-C3-C5-C6 -1°; C10-C11-O12-C13 3°; C11-O12-C13-C14 178°; C14 on C15 equatorial; C19 on C18 equatorial; C22 on C23 axial; C17 on C18 axial; C24 on C23 equatorial   0.40
3          C1-O2-C3-O4 65°; O2-C3-O4-H29 75°; O2-C3-C5-C6 -23°; C10-C11-O12-C13 2°; C11-O12-C13-C14 79°; C14 on C15 equatorial; C19 on C18 equatorial; C22 on C23 axial; C17 on C18 axial; C24 on C23 equatorial     1.01
4          C1-O2-C3-O4 168°; O2-C3-O4-H29 69°; O2-C3-C5-C6 113°; C10-C11-O12-C13 9°; C11-O12-C13-C14 -179°; C14 on C15 equatorial; C19 on C18 equatorial; C22 on C23 axial; C17 on C18 axial; C24 on C23 equatorial  1.35
5          C1-O2-C3-O4 -69°; O2-C3-O4-H29 -57°; O2-C3-C5-C6 93°; C10-C11-O12-C13 48°; C11-O12-C13-C14 90°; C14 on C15 equatorial; C19 on C18 equatorial; C22 on C23 axial; C17 on C18 axial; C24 on C23 equatorial   3.16

### N#C[C@H]1C=C[C@@H](CN)C=C1

conformer  shape                                 relative energy (kcal/mol)
1          C5-C6-C7-N8 63°; C6-C7-N8-H17 59°     0.00
2          C5-C6-C7-N8 -63°; C6-C7-N8-H17 167°   1.21
3          C5-C6-C7-N8 -175°; C6-C7-N8-H17 164°  1.25
4          C5-C6-C7-N8 67°; C6-C7-N8-H17 -179°   1.56

### N#C[C@H]1C=C[C@H](CN)C=C1

conformer  shape                                 relative energy (kcal/mol)
1          C5-C6-C7-N8 -62°; C6-C7-N8-H17 59°    0.00
2          C5-C6-C7-N8 172°; C6-C7-N8-H17 169°   0.83
3          C5-C6-C7-N8 -63°; C6-C7-N8-H17 -177°  0.96
4          C5-C6-C7-N8 173°; C6-C7-N8-H17 64°    1.24